Calculated bond dissociation enthalpy by substituent (gas phase, 298.15 K, machine-learned potential, ±0.02 eV)

substituent: molecule, product, bond dissociation enthalpy (eV)
bromo: O=[N+]([O-])OCCCCBr, O=[N+]([O-])OCCC[CH]Br + [H], 4.266
isopropyl: CC(C)CCCCO[N+](=O)[O-], CC(C)[CH]CCCO[N+](=O)[O-] + [H], 4.302
methyl: CCCCCO[N+](=O)[O-], C[CH]CCCO[N+](=O)[O-] + [H], 4.287
H: CCCCO[N+](=O)[O-], [CH2]CCCO[N+](=O)[O-] + [H], 4.400
methylsulfonyl: CS(=O)(=O)CCCCO[N+](=O)[O-], CS(=O)(=O)[CH]CCCO[N+](=O)[O-] + [H], 4.277
acetyl: CC(=O)CCCCO[N+](=O)[O-], CC(=O)[CH]CCCO[N+](=O)[O-] + [H], 4.003
acetoxy: CC(=O)OCCCCO[N+](=O)[O-], CC(=O)O[CH]CCCO[N+](=O)[O-] + [H], 4.269
aminomethyl: NCCCCCO[N+](=O)[O-], NC[CH]CCCO[N+](=O)[O-] + [H], 4.305

cyclopropyl: CC(CC1CC1)OC(=O)CC(F)(F)F, [CH3] + O=C(CC(F)(F)F)O[CH]CC1CC1, 3.946
allyl: C=CCCC(C)OC(=O)CC(F)(F)F, C=CCC[CH]OC(=O)CC(F)(F)F + [CH3], 3.947
chloromethyl: CC(CCCl)OC(=O)CC(F)(F)F, [CH3] + O=C(CC(F)(F)F)O[CH]CCCl, 3.962
bromo: CC(CBr)OC(=O)CC(F)(F)F, [CH3] + O=C(CC(F)(F)F)O[CH]CBr, 3.809
dimethylphosphino: CC(CP(C)C)OC(=O)CC(F)(F)F, [CH3] + CP(C)C[CH]OC(=O)CC(F)(F)F, 3.858
phenoxy: CC(COc1ccccc1)OC(=O)CC(F)(F)F, [CH3] + O=C(CC(F)(F)F)O[CH]COc1ccccc1, 4.023
phenyl: CC(Cc1ccccc1)OC(=O)CC(F)(F)F, [CH3] + O=C(CC(F)(F)F)O[CH]Cc1ccccc1, 3.956
H: CC(C)OC(=O)CC(F)(F)F, [CH3] + C[CH]OC(=O)CC(F)(F)F, 3.910
acetoxy: CC(=O)OCC(C)OC(=O)CC(F)(F)F, CC(=O)OC[CH]OC(=O)CC(F)(F)F + [CH3], 4.002

isopropyl: CC(C)CCCCCC(=O)O, CC(C)[CH]CCCCC(=O)O + [H], 4.298
mercapto: O=C(O)CCCCCS, O=C(O)CCCC[CH]S + [H], 4.069
methoxy: COCCCCCC(=O)O, CO[CH]CCCCC(=O)O + [H], 4.111
methylsulfonyl: CS(=O)(=O)CCCCCC(=O)O, CS(=O)(=O)[CH]CCCCC(=O)O + [H], 4.341
methoxycarbonyl: COC(=O)CCCCCC(=O)O, COC(=O)[CH]CCCCC(=O)O + [H], 4.068
dimethylamino: CN(C)CCCCCC(=O)O, CN(C)[CH]CCCCC(=O)O + [H], 4.019
acetamido: CC(=O)NCCCCCC(=O)O, CC(=O)N[CH]CCCCC(=O)O + [H], 4.173
methylthio: CSCCCCCC(=O)O, CS[CH]CCCCC(=O)O + [H], 4.017
vinyl: C=CCCCCCC(=O)O, C=C[CH]CCCCC(=O)O + [H], 3.717
ethyl: CCCCCCCC(=O)O, CC[CH]CCCCC(=O)O + [H], 4.287
chloro: O=C(O)CCCCCCl, O=C(O)CCCC[CH]Cl + [H], 4.227
aminomethyl: NCCCCCCC(=O)O, NC[CH]CCCCC(=O)O + [H], 4.322
hydroxymethyl: O=C(O)CCCCCCO, O=C(O)CCCC[CH]CO + [H], 4.219
fluoro: O=C(O)CCCCCF, O=C(O)CCCC[CH]F + [H], 4.303
amino: NCCCCCC(=O)O, N[CH]CCCCC(=O)O + [H], 3.992
trifluoromethyl: O=C(O)CCCCCC(F)(F)F, O=C(O)CCCC[CH]C(F)(F)F + [H], 4.426
nitro: O=C(O)CCCCC[N+](=O)[O-], O=C(O)CCCC[CH][N+](=O)[O-] + [H], 4.185
cyano: N#CCCCCCC(=O)O, N#C[CH]CCCCC(=O)O + [H], 4.048
acetoxy: CC(=O)OCCCCCC(=O)O, CC(=O)O[CH]CCCCC(=O)O + [H], 4.225
tert-butyl: CC(C)(C)CCCCCC(=O)O, CC(C)(C)[CH]CCCCC(=O)O + [H], 4.313